Effects of one substituent, computed (gas phase, 298.15 K, ±0.5 kcal/mol)

Bond dissociation enthalpy

substituent	molecule	product	bond dissociation enthalpy (kcal/mol)
chloro	N#CC(CCl)OC(F)(F)F	[C]#N + FC(F)(F)O[CH]CCl	109.6
cyano	N#CCC(C#N)OC(F)(F)F	N#CC[CH]OC(F)(F)F + [C]#N	111.1
dihydroxyboryl	N#CC(CB(O)O)OC(F)(F)F	[C]#N + OB(O)C[CH]OC(F)(F)F	111.9
4-nitrophenyl	N#CC(Cc1ccc([N+](=O)[O-])cc1)OC(F)(F)F	[C]#N + O=[N+]([O-])c1ccc(C[CH]OC(F)(F)F)cc1	112.5
H	CC(C#N)OC(F)(F)F	C[CH]OC(F)(F)F + [C]#N	112.5
carbamoyl	N#CC(CC(N)=O)OC(F)(F)F	[C]#N + NC(=O)C[CH]OC(F)(F)F	112.9

substituent	molecule	product	bond dissociation enthalpy (kcal/mol)
isopropyl	CC(C)N1CC(C2CC2)CC1=O	CC(C)N1[CH]C(C2CC2)CC1=O + [H]	92.3
methyl	CN1CC(C2CC2)CC1=O	CN1[CH]C(C2CC2)CC1=O + [H]	92.5
cyclopropyl	O=C1CC(C2CC2)CN1C1CC1	O=C1CC(C2CC2)[CH]N1C1CC1 + [H]	93.1
H	O=C1CC(C2CC2)CN1	O=C1CC(C2CC2)[CH]N1 + [H]	93.2
benzyl	O=C1CC(C2CC2)CN1Cc1ccccc1	O=C1CC(C2CC2)[CH]N1Cc1ccccc1 + [H]	93.4
hydroxy	O=C1CC(C2CC2)CN1O	O=C1CC(C2CC2)[CH]N1O + [H]	93.6
hydroxymethyl	O=C1CC(C2CC2)CN1CO	O=C1CC(C2CC2)[CH]N1CO + [H]	93.7
vinyl	C=CN1CC(C2CC2)CC1=O	C=CN1[CH]C(C2CC2)CC1=O + [H]	93.9
mercapto	O=C1CC(C2CC2)CN1S	O=C1CC(C2CC2)[CH]N1S + [H]	94.3
methoxy	CON1CC(C2CC2)CC1=O	CON1[CH]C(C2CC2)CC1=O + [H]	94.3
bromo	O=C1CC(C2CC2)CN1Br	O=C1CC(C2CC2)[CH]N1Br + [H]	94.7
trifluoromethyl	O=C1CC(C2CC2)CN1C(F)(F)F	O=C1CC(C2CC2)[CH]N1C(F)(F)F + [H]	95.7

Deprotonation enthalpy

substituent	molecule	product	deprotonation enthalpy (kcal/mol)
nitro	CCC(=O)NC[N+](=O)[O-]	CCC(=O)[N-]C[N+](=O)[O-]	344.4
chloro	CCC(=O)NCCl	CCC(=O)[N-]CCl	348.2
hydroxymethyl	CCC(=O)NCCO	CCC(=O)[N-]CCO	350.8
formyl	CCC(=O)NCC=O	CCC(=O)[N-]CC=O	351.5
acetyl	CCC(=O)NCC(C)=O	CCC(=O)[N-]CC(C)=O	352.0
fluoro	CCC(=O)NCF	CCC(=O)[N-]CF	352.3
methylthio	CCC(=O)NCSC	CCC(=O)[N-]CSC	353.5
ethynyl	C#CCNC(=O)CC	C#CC[N-]C(=O)CC	354.2
phenyl	CCC(=O)NCc1ccccc1	CCC(=O)[N-]Cc1ccccc1	355.3
amino	CCC(=O)NCN	CCC(=O)[N-]CN	357.0
tert-butyl	CCC(=O)NCC(C)(C)C	CCC(=O)[N-]CC(C)(C)C	358.6
methyl	CCNC(=O)CC	CC[N-]C(=O)CC	360.7